**Vibrations of COCN(C)C(=O)CNC(C)=O, C7H14N2O3 (computed, isolated molecules, harmonic)**

Frequencies (harmonic, cm-1): 23, 52, 57, 70, 77, 94, 111, 118, 167, 204, 227, 265, 271, 333, 383, 450, 479, 502, 567, 593, 639, 655, 661, 815, 949, 972, 994, 1012, 1015, 1062, 1069, 1143, 1144, 1160, 1185, 1198, 1229, 1259, 1265, 1290, 1327, 1375, 1407, 1424, 1454, 1479, 1480, 1487, 1490, 1497, 1500, 1503, 1512, 1514, 1535, 1549, 1723, 1740, 3016, 3036, 3044, 3058, 3067, 3073, 3080, 3119, 3136, 3138, 3151, 3154, 3157, 3616
Zero-point energy: 577.8 kJ/mol
Entropy at 298.15 K (vibrations below 60 cm^-1 counted as 60): 509.6 J/(mol K)
Rotational constants (GHz): 2.121, 0.398, 0.368